**Geometry, computed (isolated molecules, Å, at the energy minimum)**

27
C11H11ClO4
H -0.308 5.695 0.159
C 0.503 -4.035 -0.320
O -0.170 5.081 0.891
H -1.340 -3.177 -0.989
C 1.852 -3.798 -0.094
C -1.389 1.627 1.245
H -1.381 0.908 2.065
C -0.783 2.943 1.685
H -0.052 0.094 -2.132
O -1.569 3.887 -0.387
C 1.612 -1.530 -0.825
H -2.422 1.750 0.928
H 0.087 -5.012 -0.125
H 0.269 2.832 1.940
C -0.288 -3.001 -0.805
O 0.501 1.361 -0.220
H -1.429 -1.032 -2.179
Cl 2.849 -5.082 0.502
O -1.301 0.038 -0.484
C 0.255 -1.743 -1.060
C -0.898 3.985 0.607
C -0.623 -0.637 -1.566
C 2.417 -2.555 -0.343
C -0.608 1.022 0.107
H -1.291 3.328 2.570
H 3.470 -2.396 -0.162
H 2.035 -0.552 -1.009
SMILES: O=C(O)CCC(=O)OCc1ccc(Cl)cc1